Calculated conformers (isolated molecules, atoms numbered as in the SMILES, hydrogens last, machine-learned potential, ±0.1 kcal/mol)

C=C[C@@H](N/C=C/O)[S@@](C)=O

conformer	shape	relative energy (kcal/mol)
1	C1-C2-C3-N4 143°; C2-C3-N4-C5 -78°; C3-N4-C5-C6 12°; C5-C6-O7-H18 3°; C2-C3-S8-C9 84°; hydrogen bond N4-H···O10 2.16 Å	0.00
2	C1-C2-C3-N4 132°; C2-C3-N4-C5 -70°; C3-N4-C5-C6 -122°; C5-C6-O7-H18 1°; C2-C3-S8-C9 79°; hydrogen bond N4-H···O10 2.26 Å	0.13
3	C1-C2-C3-N4 132°; C2-C3-N4-C5 -69°; C3-N4-C5-C6 -127°; C5-C6-O7-H18 -163°; C2-C3-S8-C9 79°; hydrogen bond N4-H···O10 2.26 Å	0.73
4	C1-C2-C3-N4 135°; C2-C3-N4-C5 -64°; C3-N4-C5-C6 -14°; C5-C6-O7-H18 -143°; C2-C3-S8-C9 169°; hydrogen bond N4-H···O10 2.25 Å	1.07
5	C1-C2-C3-N4 -19°; C2-C3-N4-C5 -77°; C3-N4-C5-C6 15°; C5-C6-O7-H18 -151°; C2-C3-S8-C9 75°; hydrogen bond N4-H···O10 2.25 Å	1.44

C=C[C@@H](N/C=C/O)[S@](C)=O

conformer	shape	relative energy (kcal/mol)
1	C1-C2-C3-N4 144°; C2-C3-N4-C5 -73°; C3-N4-C5-C6 -121°; C5-C6-O7-H18 0°; C2-C3-S8-C9 -56°; hydrogen bond N4-H···O10 2.19 Å	0.00
2	C1-C2-C3-N4 155°; C2-C3-N4-C5 -77°; C3-N4-C5-C6 13°; C5-C6-O7-H18 -173°; C2-C3-S8-C9 -54°; hydrogen bond N4-H···O10 2.14 Å	0.04
3	C1-C2-C3-N4 -9°; C2-C3-N4-C5 -79°; C3-N4-C5-C6 -117°; C5-C6-O7-H18 0°; C2-C3-S8-C9 -60°; hydrogen bond N4-H···O10 2.17 Å	0.14
4	C1-C2-C3-N4 144°; C2-C3-N4-C5 -73°; C3-N4-C5-C6 -125°; C5-C6-O7-H18 -161°; C2-C3-S8-C9 -56°; hydrogen bond N4-H···O10 2.19 Å	0.53